Effects of one substituent (calculated, gas phase, 298.15 K, from a machine-learned potential, ±0.02 eV)

Bond dissociation enthalpy:

substituent,molecule,product,bond dissociation enthalpy (eV)
dihydroxyboryl,O=P(O)(O)Oc1cccc(B(O)O)c1,O=[P](O)Oc1cccc(B(O)O)c1 + [OH],5.279
dimethylamino,CN(C)c1cccc(OP(=O)(O)O)c1,CN(C)c1cccc(O[P](=O)O)c1 + [OH],5.332
aminomethyl,NCc1cccc(OP(=O)(O)O)c1,NCc1cccc(O[P](=O)O)c1 + [OH],5.338
tert-butyl,CC(C)(C)c1cccc(OP(=O)(O)O)c1,CC(C)(C)c1cccc(O[P](=O)O)c1 + [OH],5.339
isopropyl,CC(C)c1cccc(OP(=O)(O)O)c1,CC(C)c1cccc(O[P](=O)O)c1 + [OH],5.340
4-aminophenyl,Nc1ccc(-c2cccc(OP(=O)(O)O)c2)cc1,Nc1ccc(-c2cccc(O[P](=O)O)c2)cc1 + [OH],5.340
methyl,Cc1cccc(OP(=O)(O)O)c1,Cc1cccc(O[P](=O)O)c1 + [OH],5.341
phenyl,O=P(O)(O)Oc1cccc(-c2ccccc2)c1,O=[P](O)Oc1cccc(-c2ccccc2)c1 + [OH],5.342
cyclopropyl,O=P(O)(O)Oc1cccc(C2CC2)c1,O=[P](O)Oc1cccc(C2CC2)c1 + [OH],5.342
isopropenyl,C=C(C)c1cccc(OP(=O)(O)O)c1,C=C(C)c1cccc(O[P](=O)O)c1 + [OH],5.342
hydroxymethyl,O=P(O)(O)Oc1cccc(CO)c1,O=[P](O)Oc1cccc(CO)c1 + [OH],5.343
H,O=P(O)(O)Oc1ccccc1,O=[P](O)Oc1ccccc1 + [OH],5.343
2-thienyl,O=P(O)(O)Oc1cccc(-c2cccs2)c1,O=[P](O)Oc1cccc(-c2cccs2)c1 + [OH],5.345
allyl,C=CCc1cccc(OP(=O)(O)O)c1,C=CCc1cccc(O[P](=O)O)c1 + [OH],5.345
mercapto,O=P(O)(O)Oc1cccc(S)c1,O=[P](O)Oc1cccc(S)c1 + [OH],5.346
silyl,O=P(O)(O)Oc1cccc([SiH3])c1,O=[P](O)Oc1cccc([SiH3])c1 + [OH],5.347
acetyl,CC(=O)c1cccc(OP(=O)(O)O)c1,CC(=O)c1cccc(O[P](=O)O)c1 + [OH],5.347
cyanomethyl,N#CCc1cccc(OP(=O)(O)O)c1,N#CCc1cccc(O[P](=O)O)c1 + [OH],5.348
methoxycarbonyl,COC(=O)c1cccc(OP(=O)(O)O)c1,COC(=O)c1cccc(O[P](=O)O)c1 + [OH],5.349
fluoro,O=P(O)(O)Oc1cccc(F)c1,O=[P](O)Oc1cccc(F)c1 + [OH],5.351
formyl,O=Cc1cccc(OP(=O)(O)O)c1,O=Cc1cccc(O[P](=O)O)c1 + [OH],5.353
chloro,O=P(O)(O)Oc1cccc(Cl)c1,O=[P](O)Oc1cccc(Cl)c1 + [OH],5.356
nitro,O=[N+]([O-])c1cccc(OP(=O)(O)O)c1,O=[N+]([O-])c1cccc(O[P](=O)O)c1 + [OH],5.357
methylsulfonyl,CS(=O)(=O)c1cccc(OP(=O)(O)O)c1,CS(=O)(=O)c1cccc(O[P](=O)O)c1 + [OH],5.357
carboxy,O=C(O)c1cccc(OP(=O)(O)O)c1,O=C(O)c1cccc(O[P](=O)O)c1 + [OH],5.359
propargyl,C#CCc1cccc(OP(=O)(O)O)c1,C#CCc1cccc(O[P](=O)O)c1 + [OH],5.366
acetamido,CC(=O)Nc1cccc(OP(=O)(O)O)c1,CC(=O)Nc1cccc(O[P](=O)O)c1 + [OH],5.370
carboxymethyl,O=C(O)Cc1cccc(OP(=O)(O)O)c1,O=C(O)Cc1cccc(O[P](=O)O)c1 + [OH],5.375
hydroxy,O=P(O)(O)Oc1cccc(O)c1,O=[P](O)Oc1cccc(O)c1 + [OH],5.375
acetoxy,CC(=O)Oc1cccc(OP(=O)(O)O)c1,CC(=O)Oc1cccc(O[P](=O)O)c1 + [OH],5.395
amino,Nc1cccc(OP(=O)(O)O)c1,Nc1cccc(O[P](=O)O)c1 + [OH],5.409
phenoxy,O=P(O)(O)Oc1cccc(Oc2ccccc2)c1,O=[P](O)Oc1cccc(Oc2ccccc2)c1 + [OH],5.410
4-methylphenyl,Cc1ccc(-c2cccc(OP(=O)(O)O)c2)cc1,Cc1ccc(-c2cccc(O[P](=O)O)c2)cc1 + [OH],5.412
vinyl,C=Cc1cccc(OP(=O)(O)O)c1,C=Cc1cccc(O[P](=O)O)c1 + [OH],5.413
2-furyl,O=P(O)(O)Oc1cccc(-c2ccco2)c1,O=[P](O)Oc1cccc(-c2ccco2)c1 + [OH],5.415
ethynyl,C#Cc1cccc(OP(=O)(O)O)c1,C#Cc1cccc(O[P](=O)O)c1 + [OH],5.416
2-oxopropyl,CC(=O)Cc1cccc(OP(=O)(O)O)c1,CC(=O)Cc1cccc(O[P](=O)O)c1 + [OH],5.416
oxiranyl,O=P(O)(O)Oc1cccc(C2CO2)c1,O=[P](O)Oc1cccc(C2CO2)c1 + [OH],5.417
4-pyridyl,O=P(O)(O)Oc1cccc(-c2ccncc2)c1,O=[P](O)Oc1cccc(-c2ccncc2)c1 + [OH],5.418
trifluoromethyl,O=P(O)(O)Oc1cccc(C(F)(F)F)c1,O=[P](O)Oc1cccc(C(F)(F)F)c1 + [OH],5.422

Proton affinity:

substituent,molecule,product,proton affinity (eV)
cyano,N#Cc1cccc(F)n1,N#Cc1cccc(F)[nH+]1,8.594
nitro,O=[N+]([O-])c1cccc(F)n1,O=[N+]([O-])c1cccc(F)[nH+]1,8.607
fluoro,Fc1cccc(F)n1,Fc1cccc(F)[nH+]1,8.701
trifluoromethyl,Fc1cccc(C(F)(F)F)n1,Fc1cccc(C(F)(F)F)[nH+]1,8.735
methylsulfonyl,CS(=O)(=O)c1cccc(F)n1,CS(=O)(=O)c1cccc(F)[nH+]1,8.894
chloro,Fc1cccc(Cl)n1,Fc1cccc(Cl)[nH+]1,8.905
bromo,Fc1cccc(Br)n1,Fc1cccc(Br)[nH+]1,8.952
hydroxy,Oc1cccc(F)n1,Oc1cccc(F)[nH+]1,9.010
formyl,O=Cc1cccc(F)n1,O=Cc1cccc(F)[nH+]1,9.010
carboxy,O=C(O)c1cccc(F)n1,O=C(O)c1cccc(F)[nH+]1,9.058
mercapto,Fc1cccc(S)n1,Fc1cccc(S)[nH+]1,9.087
carbamoyl,NC(=O)c1cccc(F)n1,NC(=O)c1cccc(F)[nH+]1,9.104
H,Fc1ccccn1,Fc1cccc[nH+]1,9.164
acetyl,CC(=O)c1cccc(F)n1,CC(=O)c1cccc(F)[nH+]1,9.196
ethynyl,C#Cc1cccc(F)n1,C#Cc1cccc(F)[nH+]1,9.203
methoxy,COc1cccc(F)n1,COc1cccc(F)[nH+]1,9.228
methylthio,CSc1cccc(F)n1,CSc1cccc(F)[nH+]1,9.265
vinyl,C=Cc1cccc(F)n1,C=Cc1cccc(F)[nH+]1,9.292
acetoxy,CC(=O)Oc1cccc(F)n1,CC(=O)Oc1cccc(F)[nH+]1,9.322
methoxycarbonyl,COC(=O)c1cccc(F)n1,COC(=O)c1cccc(F)[nH+]1,9.328
amino,Nc1cccc(F)n1,Nc1cccc(F)[nH+]1,9.356
ethyl,CCc1cccc(F)n1,CCc1cccc(F)[nH+]1,9.389
isopropyl,CC(C)c1cccc(F)n1,CC(C)c1cccc(F)[nH+]1,9.427
hydroxymethyl,OCc1cccc(F)n1,OCc1cccc(F)[nH+]1,9.442
phenyl,Fc1cccc(-c2ccccc2)n1,Fc1cccc(-c2ccccc2)[nH+]1,9.462
cyclopropyl,Fc1cccc(C2CC2)n1,Fc1cccc(C2CC2)[nH+]1,9.480
tert-butyl,CC(C)(C)c1cccc(F)n1,CC(C)(C)c1cccc(F)[nH+]1,9.481
benzyl,Fc1cccc(Cc2ccccc2)n1,Fc1cccc(Cc2ccccc2)[nH+]1,9.609
dimethylamino,CN(C)c1cccc(F)n1,CN(C)c1cccc(F)[nH+]1,9.641
aminomethyl,NCc1cccc(F)n1,NCc1cccc(F)[nH+]1,9.722

substituent,molecule,product,proton affinity (eV)
nitro,COc1ccc([N+](=O)[O-])cn1,COc1ccc([N+](=O)[O-])c[nH+]1,9.094
cyano,COc1ccc(C#N)cn1,COc1ccc(C#N)c[nH+]1,9.119
trifluoromethyl,COc1ccc(C(F)(F)F)cn1,COc1ccc(C(F)(F)F)c[nH+]1,9.307
methylsulfonyl,COc1ccc(S(C)(=O)=O)cn1,COc1ccc(S(C)(=O)=O)c[nH+]1,9.315
formyl,COc1ccc(C=O)cn1,COc1ccc(C=O)c[nH+]1,9.364
fluoro,COc1ccc(F)cn1,COc1ccc(F)c[nH+]1,9.414
chloro,COc1ccc(Cl)cn1,COc1ccc(Cl)c[nH+]1,9.439
bromo,COc1ccc(Br)cn1,COc1ccc(Br)c[nH+]1,9.458
carboxy,COc1ccc(C(=O)O)cn1,COc1ccc(C(=O)O)c[nH+]1,9.465
acetyl,COc1ccc(C(C)=O)cn1,COc1ccc(C(C)=O)c[nH+]1,9.515
carbamoyl,COc1ccc(C(N)=O)cn1,COc1ccc(C(N)=O)c[nH+]1,9.538
ethynyl,C#Cc1ccc(OC)nc1,C#Cc1ccc(OC)[nH+]c1,9.568
methoxycarbonyl,COC(=O)c1ccc(OC)nc1,COC(=O)c1ccc(OC)[nH+]c1,9.575
mercapto,COc1ccc(S)cn1,COc1ccc(S)c[nH+]1,9.576
hydroxy,COc1ccc(O)cn1,COc1ccc(O)c[nH+]1,9.655
H,COc1ccccn1,COc1cccc[nH+]1,9.681
acetoxy,COc1ccc(OC(C)=O)cn1,COc1ccc(OC(C)=O)c[nH+]1,9.686
methylthio,COc1ccc(SC)cn1,COc1ccc(SC)c[nH+]1,9.706
vinyl,C=Cc1ccc(OC)nc1,C=Cc1ccc(OC)[nH+]c1,9.726
methoxy,COc1ccc(OC)nc1,COc1ccc(OC)[nH+]c1,9.782
methyl,COc1ccc(C)cn1,COc1ccc(C)c[nH+]1,9.802
phenyl,COc1ccc(-c2ccccc2)cn1,COc1ccc(-c2ccccc2)c[nH+]1,9.809
hydroxymethyl,COc1ccc(CO)cn1,COc1ccc(CO)c[nH+]1,9.822
ethyl,CCc1ccc(OC)nc1,CCc1ccc(OC)[nH+]c1,9.831
acetamido,COc1ccc(NC(C)=O)cn1,COc1ccc(NC(C)=O)c[nH+]1,9.837
cyclopropyl,COc1ccc(C2CC2)cn1,COc1ccc(C2CC2)c[nH+]1,9.856
isopropyl,COc1ccc(C(C)C)cn1,COc1ccc(C(C)C)c[nH+]1,9.856
amino,COc1ccc(N)cn1,COc1ccc(N)c[nH+]1,9.867
benzyl,COc1ccc(Cc2ccccc2)cn1,COc1ccc(Cc2ccccc2)c[nH+]1,9.898
aminomethyl,COc1ccc(CN)cn1,COc1ccc(CN)c[nH+]1,9.900
tert-butyl,COc1ccc(C(C)(C)C)cn1,COc1ccc(C(C)(C)C)c[nH+]1,9.909
dimethylamino,COc1ccc(N(C)C)cn1,COc1ccc(N(C)C)c[nH+]1,10.019